**Conformers, calculated (isolated molecules, atoms numbered as in the SMILES, hydrogens last, ±0.1 kcal/mol)**

C=C[C@@H](C[C@H](C=C)P(C)C)C(=O)O:

conformer  shape                                                                                      energy above the lowest (kcal/mol)
1          C1-C2-C3-C4 114°; C2-C3-C4-C5 -64°; C3-C4-C5-C6 -62°; C4-C5-C6-C7 128°; C4-C5-P8-C9 -168°  0.00
2          C1-C2-C3-C4 122°; C2-C3-C4-C5 -176°; C3-C4-C5-C6 -167°; C4-C5-C6-C7 134°; C4-C5-P8-C9 84°  1.19
3          C1-C2-C3-C4 -12°; C2-C3-C4-C5 -72°; C3-C4-C5-C6 -66°; C4-C5-C6-C7 132°; C4-C5-P8-C9 79°    1.21
4          C1-C2-C3-C4 -6°; C2-C3-C4-C5 -172°; C3-C4-C5-C6 -168°; C4-C5-C6-C7 -19°; C4-C5-P8-C9 74°   1.95
5          C1-C2-C3-C4 111°; C2-C3-C4-C5 -68°; C3-C4-C5-C6 -67°; C4-C5-C6-C7 126°; C4-C5-P8-C9 -55°   1.99

C#C/C=C/N[C@@H](C)C=C:

conformer  shape                                                energy above the lowest (kcal/mol)
1          C3-C4-N5-C6 -2°; C4-N5-C6-C7 162°; N5-C6-C8-C9 -5°   0.00
2          C3-C4-N5-C6 12°; C4-N5-C6-C7 71°; N5-C6-C8-C9 -125°  0.37
3          C3-C4-N5-C6 156°; C4-N5-C6-C7 163°; N5-C6-C8-C9 -1°  0.64
4          C3-C4-N5-C6 -11°; C4-N5-C6-C7 82°; N5-C6-C8-C9 118°  0.68
5          C3-C4-N5-C6 -150°; C4-N5-C6-C7 74°; N5-C6-C8-C9 8°   1.17

NC(=O)[C@@H]1C(=O)NC(=O)[C@@H]1Br:

conformer  shape                                                              energy above the lowest (kcal/mol)
1          H12-N1-C2-O3 1°; N1-C2-C4-C5 -13°; hydrogen bond N1-H···O6 2.03 Å  0.00
2          H12-N1-C2-O3 -175°; N1-C2-C4-C5 -123°                              3.48

C[C@@](C(=O)O)(c1cccnc1)c1nnno1:

conformer  shape                                                                        energy above the lowest (kcal/mol)
1          C1-C2-C3-O4 -116°; C2-C3-O5-H20 -179°; C1-C2-C6-C7 -165°; C1-C2-C12-N13 5°   0.00
2          C1-C2-C3-O4 99°; C2-C3-O5-H20 177°; C1-C2-C6-C7 -168°; C1-C2-C12-N13 -13°    0.12
3          C1-C2-C3-O4 42°; C2-C3-O5-H20 -180°; C1-C2-C6-C7 -101°; C1-C2-C12-N13 19°    0.21
4          C1-C2-C3-O4 24°; C2-C3-O5-H20 -179°; C1-C2-C6-C7 74°; C1-C2-C12-N13 28°      0.32
5          C1-C2-C3-O4 28°; C2-C3-O5-H20 -179°; C1-C2-C6-C7 -112°; C1-C2-C12-N13 -126°  0.73

Br[C@@H]1CCCC[C@@H]2CCCC[C@@H]21:

conformer  shape                                 energy above the lowest (kcal/mol)
1          C6 on C7 axial; C2 on C12 equatorial  0.00
2          differs in other angles               3.60
3          differs in other angles               4.31
4          C6 on C7 equatorial; C2 on C12 axial  5.10
5          C6 on C7 equatorial; C2 on C12 axial  6.03

Br[C@@H]1CCCC[C@H]2CCCC[C@@H]21:

conformer  shape                                      energy above the lowest (kcal/mol)
1          C6 on C7 equatorial; C2 on C12 equatorial  0.00
2          differs in other angles                    2.44
3          differs in other angles                    2.48
4          differs in other angles                    3.78
5          differs in other angles                    5.41